Proton affinities of CC(C)CC(C)(C)O, computed (gas phase, 298.15 K, ±0.5 kcal/mol)

ion formed           atom  proton affinity (kcal/mol)
CC(C)CC(C)(C)[OH2+]  O     199.0